Bonds broken and formed (computed, isolated molecules, 298.15 K, bond dissociation enthalpies in kJ/mol, ±2 kJ/mol):

C#CC(C)CCC(N)=O + BrBr (bromine) -> C#CBr (bromoacetylene) + CC(Br)CCC(N)=O
Broken: C-C in C#CC(C)CCC(N)=O 523.9, Br-Br in BrBr (bromine) 192.5
Formed: C-Br in C#CBr (bromoacetylene) 398.6, C-Br in CC(Br)CCC(N)=O 306.7
ΔH = 716.4 - 705.3 = 11.1 kJ/mol

CCNCC(C)(C)C + C (methane) -> CC(C)(C)C (neopentane) + CCNC
Broken: C-C in CCNCC(C)(C)C 331.3, C-H in C (methane) 438.0
Formed: C-C in CC(C)(C)C (neopentane) 366.4, C-H in CCNC 386.5
ΔH = 769.3 - 752.9 = 16.4 kJ/mol

CC(C)C(C)(C)CBr + [H][H] (hydrogen) -> CC(C)CBr + CCC (propane)
Broken: C-C in CC(C)C(C)(C)CBr 327.5, H-H in [H][H] (hydrogen) 435.4
Formed: C-H in CC(C)CBr 386.9, C-H in CCC (propane) 411.8
ΔH = 762.9 - 798.7 = -35.8 kJ/mol